# Electron affinities of radicals (calculated, gas phase, 298.15 K, ±0.6 kcal/mol)

radical	anion	electron affinity (kcal/mol)
CN([CH]C#N)C(=O)Cc1ccccc1	CN([CH-]C#N)C(=O)Cc1ccccc1	43.3
CN(CC#N)C(=O)[CH]c1ccccc1	CN(CC#N)C(=O)[CH-]c1ccccc1	53.0